## Geometry and vibrations, computed (gas phase, Å, at the energy minimum)

### CC(C)[C@H]1S[C@H]2S[C@@H]3CCC[C@@]23C[C@H]1COc1ncccn1, C17H24N2OS2

46
CC(C)[C@H]1S[C@H]2S[C@@H]3CCC[C@@]23C[C@H]1COc1ncccn1
H 0.49 -3.76 -3.03
H -4.91 -1.62 0.83
C 2.25 3.51 0.47
H 2.86 4.38 0.72
C 1.26 -3.30 -2.42
H -2.46 -1.61 1.27
C 3.49 -2.81 -1.87
H 4.56 -2.86 -2.03
H -0.66 -0.46 -1.20
C 0.34 2.11 0.84
H -3.23 -1.33 -1.67
C 2.60 -3.45 -2.72
H 1.15 1.83 2.87
N 3.10 -2.09 -0.82
C -1.15 2.50 0.87
H 2.31 3.34 -0.60
H -4.76 -0.07 0.00
C -0.57 -0.01 -0.21
H -1.50 2.37 -0.15
C -4.32 -0.70 0.78
N 0.83 -2.58 -1.38
C 2.67 2.23 1.30
H 0.05 1.78 -1.29
H 3.23 1.54 0.67
C -2.87 -1.04 0.44
H 1.51 0.45 1.82
H -4.42 -0.18 1.73
C 1.78 -2.02 -0.63
H -2.53 0.81 -0.56
H 3.32 2.52 2.12
C 0.84 3.55 0.99
C 0.04 -1.10 0.69
H -0.02 -0.82 1.74
O 1.43 -1.31 0.44
S -2.23 1.35 1.72
C 0.38 1.22 -0.41
S -0.84 4.33 0.81
C 1.37 1.53 1.84
H -3.47 -2.77 -0.69
C -2.84 -1.90 -0.83
H 1.38 0.84 -0.63
H -1.84 -2.24 -1.08
H -0.48 -2.04 0.54
H 2.94 -4.03 -3.56
H 0.96 3.68 2.06
C -2.04 0.24 0.24

Frequencies (harmonic, cm-1): 24, 45, 49, 59, 102, 114, 123, 137, 158, 170, 183, 202, 212, 230, 242, 271, 283, 330, 347, 353, 356, 398, 399, 416, 439, 454, 465, 505, 536, 557, 582, 597, 622, 630, 661, 694, 702, 758, 782, 805, 808, 823, 831, 853, 859, 873, 892, 922, 928, 943, 958, 978, 990, 992, 1003, 1004, 1008, 1020, 1036, 1055, 1066, 1072, 1093, 1107, 1118, 1138, 1145, 1165, 1178, 1184, 1199, 1207, 1231, 1234, 1242, 1256, 1273, 1280, 1286, 1298, 1305, 1311, 1324, 1330, 1353, 1354, 1363, 1371, 1381, 1390, 1397, 1410, 1418, 1420, 1429, 1462, 1475, 1491, 1493, 1500, 1506, 1512, 1517, 1523, 1526, 1532, 1611, 1634, 3002, 3025, 3030, 3031, 3042, 3042, 3051, 3066, 3074, 3078, 3083, 3097, 3099, 3104, 3106, 3115, 3120, 3128, 3132, 3153, 3176, 3179, 3198, 3230
Zero-point energy: 10.678 eV
Entropy at 298.15 K (vibrations below 60 cm^-1 counted as 60): 609.9 J/(mol K)
Rotational constants (GHz): 0.331, 0.190, 0.133

### CS(=O)(=O)CC(=O)/C=C\CC(N)=O, C7H11NO4S

24
CS(=O)(=O)CC(=O)/C=C\CC(N)=O
C 0.65 -0.81 -0.97
H -1.28 1.95 -1.55
H 2.49 0.81 0.25
H 1.11 0.33 2.05
C 2.80 -0.23 0.26
O -3.67 0.57 -2.18
H 2.33 -2.03 -0.90
H 3.83 -0.32 -0.10
N 1.82 -0.24 2.47
C -3.16 0.84 0.36
O 0.13 1.09 0.38
H -2.38 0.62 1.08
H -3.30 1.91 0.23
C 1.91 -1.09 -0.58
C 2.80 -0.75 1.70
C -0.07 0.42 -0.62
O -2.50 -1.28 -1.01
H 1.70 -0.61 3.39
O 3.62 -1.56 2.09
H 0.12 -1.50 -1.61
S -2.73 0.12 -1.20
C -1.15 0.87 -1.59
H -0.96 0.54 -2.61
H -4.10 0.36 0.64

Frequencies (harmonic, cm-1): 28, 29, 53, 72, 120, 134, 152, 187, 199, 250, 271, 332, 349, 387, 402, 448, 456, 461, 502, 549, 599, 646, 703, 734, 754, 767, 828, 865, 901, 928, 959, 979, 988, 1018, 1043, 1091, 1136, 1189, 1203, 1221, 1255, 1270, 1301, 1358, 1379, 1386, 1442, 1449, 1458, 1463, 1487, 1633, 1661, 1720, 1774, 3066, 3080, 3086, 3147, 3156, 3170, 3171, 3184, 3193, 3563, 3716
Zero-point energy: 5.053 eV
Entropy at 298.15 K (vibrations below 60 cm^-1 counted as 60): 497.9 J/(mol K)
Rotational constants (GHz): 1.804, 0.312, 0.299